Computed geometry (gas phase, Å, at the energy minimum):

33
C14H17NO
H 2.2468 5.4008 1.7090
H -2.0364 -6.7610 -0.7865
H 1.3576 1.2822 0.2913
C -0.5877 -0.2824 1.0578
H -1.1289 -0.8018 1.8357
H -0.5334 -1.9237 -2.5412
C -1.1444 -4.5443 0.2041
C -0.5994 -2.2628 -0.4250
H -1.2944 -5.2849 0.9793
C -0.2708 -0.8689 -0.1043
H 1.6666 2.7577 -1.4141
C 0.1933 3.4853 2.2938
H 2.4008 4.4359 -1.5900
N -1.5206 -6.2497 -1.4833
H 0.7624 5.9916 0.9763
C 0.4052 1.7724 0.5188
H -1.9365 -6.3604 -2.3930
H -0.3597 2.7793 2.8922
C 1.4084 4.0794 0.2346
H -1.0936 -4.2308 -3.1618
C 1.8449 3.7330 -0.9859
H 0.3655 4.4705 2.6988
O -0.3167 0.9876 1.4443
H 0.2280 -0.3063 -0.8813
C -1.0253 -3.9575 -2.1167
C 0.6493 3.1435 1.0822
H -0.7028 -2.9949 1.5963
C -0.7018 -2.6557 -1.7616
C -0.8150 -3.2428 0.5494
C 1.6883 5.4527 0.7743
H -0.1607 1.8489 -0.4156
C -1.2589 -4.9204 -1.1358
H 2.2701 6.0275 0.0579
SMILES: C=C(C)C(=C)CO/C=C/c1ccc(N)cc1

33
C14H17NO
H -2.3040 1.8568 0.5363
C 0.1398 1.3967 0.6378
H 5.8371 -1.2005 -2.9965
H -1.8358 -1.9466 2.0901
H 4.5299 -1.8167 -3.8113
N 4.9051 -1.0168 -3.3294
C 3.6983 0.8291 -0.3669
C -4.7509 0.6784 1.1077
H -5.7682 0.6527 1.4717
H -0.5559 -1.1208 1.0448
C 1.8100 -0.0444 -1.5486
C -2.0713 0.8833 0.0938
H -2.6349 0.7992 -0.8350
H -0.3387 1.9098 1.4637
C -2.4634 -0.2224 1.0426
C 4.0502 -0.4853 -2.3585
C -1.5698 -1.1482 1.4146
H -4.5064 1.4599 0.4038
H -3.6458 -1.2672 3.3958
H 5.6272 0.3828 -1.1866
H -4.1500 -2.2932 2.0608
H -5.3016 -1.1700 2.7876
C -3.8561 -0.2317 1.5229
C 1.4748 1.3401 0.5440
C 4.5572 0.2542 -1.2895
H 0.7446 -0.1658 -1.6651
O -0.7056 0.8485 -0.2772
H 4.1134 1.3979 0.4555
C -4.2619 -1.3003 2.4971
H 2.0023 1.8547 1.3365
H 2.2561 -1.1889 -3.3008
C 2.6662 -0.6246 -2.4725
C 2.3079 0.6993 -0.4694
SMILES: C=C(C)C(=C)CO/C=C\c1ccc(N)cc1

19
C7H8N2O2
C -0.2269 0.5230 -0.7471
O 1.6573 2.1652 -1.1802
H -1.5711 2.1574 -0.3247
H -0.0889 -0.2698 -1.4804
H -1.4091 1.7788 -2.0333
C 1.5168 -2.0332 0.5795
N -3.5896 -0.1947 -0.8603
H -0.7910 0.3869 1.4010
H 1.8469 1.0717 1.4745
C -1.4752 1.3390 -1.0392
C -2.6732 0.5036 -0.9561
C 1.0430 1.3677 -0.5257
H 2.3155 -1.4153 0.1910
H 1.5507 -3.0840 0.3263
H -0.6594 -2.0415 0.8754
O 1.1531 -1.7548 1.9393
C -0.0142 0.0444 0.7145
N 1.1841 0.8782 0.7423
C 0.2313 -1.4227 0.9033
SMILES: N#CC[C@H]1C(=O)N[C@@H]1[C@H]1CO1

19
C7H8N2O2
O 0.1587 2.5564 -1.2504
H -0.0749 -2.4763 -0.4776
H -1.6851 1.5019 -1.4322
H 0.2196 -0.0484 -1.3534
H -0.5549 -2.6897 1.1999
C -1.9078 -1.6131 0.0148
C 1.7820 -0.9311 0.8257
N 1.9705 0.0423 -0.1163
H 0.3884 2.1258 0.8133
N -2.9682 -1.2603 -0.2817
C 0.5457 0.2838 -0.3656
C 0.0776 1.6807 -0.1268
O 2.5239 -1.6562 1.4299
C 0.2545 -0.7406 0.7614
C -1.1362 2.1666 -0.7775
H 2.7992 0.3593 -0.5920
H -0.1486 -0.2786 1.6616
C -0.5375 -1.9787 0.3755
H -1.7069 2.9561 -0.3085
SMILES: N#CC[C@H]1C(=O)N[C@@H]1[C@@H]1CO1

17
C4H8O4S
O -0.4164 0.3644 -0.4291
H 1.4339 1.6960 0.8636
C 0.7667 1.0822 1.4613
C 0.3541 -0.1431 0.6643
O 1.4986 -0.7822 0.2441
O -0.3333 -1.6207 -1.5079
H -1.1298 1.0458 -2.8394
H 2.6049 0.0361 2.4946
H 1.1988 -1.5305 -0.2920
C -0.7370 -0.4878 -1.4273
H -0.0798 -1.1592 2.2064
C -1.6371 0.1799 -2.4187
S 1.5370 0.6359 3.0319
O -0.5070 -0.9766 1.3602
H -1.8925 -0.5226 -3.2032
H -2.5347 0.5322 -1.9160
H -0.1265 1.6505 1.7075
SMILES: CC(=O)OC(O)(O)CS

32
C12H18N2
H -0.7757 0.8448 -0.6683
C 1.1953 1.7952 0.9752
H -1.3428 -1.1591 -2.4018
C 0.3210 2.7148 1.8185
N 0.5733 0.4700 0.9367
H 2.1571 1.6647 1.4714
C -0.5775 -1.7981 -1.9785
H -1.7338 3.3563 1.9623
C 0.5583 -2.6913 -0.0641
C -1.6724 1.3284 1.2118
H 2.0674 1.8293 -0.8760
C -0.4263 -1.8558 -0.5913
H 0.6844 -2.7467 1.0095
C -0.7663 0.4502 0.3628
C 1.3745 -3.4483 -0.9001
H 0.6366 2.5981 -0.8354
H 0.0991 -2.4998 -3.8884
N 1.4840 2.4312 -0.3090
H -1.1548 3.2184 0.3191
H -1.7314 0.8919 2.2125
H 1.8454 -3.9694 -2.9292
H 2.1319 -4.0909 -0.4736
C -1.1153 2.7447 1.3047
H -2.6788 1.3333 0.7885
H 0.7569 3.7125 1.8203
C 0.2338 -2.5526 -2.8170
H 1.1713 -0.1685 0.4244
H -1.2815 -1.3939 1.3157
C 1.2151 -3.3800 -2.2789
H 0.3233 2.3371 2.8420
C -1.2718 -0.9903 0.3017
H -2.3001 -0.9762 -0.0654
SMILES: N[C@H]1CCC[C@H](Cc2ccccc2)N1